Computed proton affinities (isolated molecules, 298.15 K, from a machine-learned potential, ±0.5 kcal/mol)

CS(=O)(=O)c1cccnc1OO

ion formed	atom	proton affinity (kcal/mol)
CS(=O)(=O)c1ccc[nH+]c1OO	N	210.6
CS(=O)(=[OH+])c1cccnc1OO	O	192.7

CON1CC(SC)CC1=O

ion formed	atom	proton affinity (kcal/mol)
CON1CC(SC)CC1=[OH+]	O	216.5
CON1CC([SH+]C)CC1=O	S	196.3

CC(C)(C)c1cccc(NC(=O)CCO)c1

ion formed	atom	proton affinity (kcal/mol)
CC(C)(C)c1cccc(NC(=[OH+])CCO)c1	O	221.0